Enthalpies of isomers (computed, gas phase, 298.15 K)

C8H10FN5OS2 (±3 kJ/mol)

| isomer | relative enthalpy (kJ/mol) |
| --- | --- |
| CNCn1cc(F)c([C@@H](O)Sc2ncsn2)n1 | 0 |
| CN(c1nnncc1/C=N/O)[C@@]1(F)CSCS1 | 241 |

C3H4BrClO2 (±1.4 kJ/mol)

| isomer | relative enthalpy (kJ/mol) |
| --- | --- |
| O=C(CBr)OCCl | 0 |
| O=C(CBr)[C@@H](O)Cl | 19 |

C5H11O3PS (±0.8 kJ/mol)

| isomer | relative enthalpy (kJ/mol) |
| --- | --- |
| CP(C)[C@@H]1O[C@H]1S(C)(=O)=O | 0 |
| CP(C)[C@@H]1O[C@@H]1S(C)(=O)=O | 10 |

C15H13N3O3S (±4 kJ/mol)

| isomer | relative enthalpy (kJ/mol) |
| --- | --- |
| O=S(=O)(c1ccc2nccnc2c1)[C@@H]1CCc2c[nH]cc2O1 | 0 |
| C#Cn1cc(SCNC(=O)Nc2ccccc2)cc1C(=O)O | 2 |

C8H14O3S (±0.9 kJ/mol)

| isomer | relative enthalpy (kJ/mol) |
| --- | --- |
| COC[C@@H]1CC[C@@H]([S@](C)=O)C1=O | 0 |
| COC[C@@H]1CC[C@H]([S@](C)=O)C1=O | 1 |
| COC[C@@H]1CC[C@@H]([S@@](C)=O)C1=O | 2 |
| COC[C@@H]1CC[C@H]([S@@](C)=O)C1=O | 7 |

C12H17N5O3 (±1.3 kJ/mol)

| isomer | relative enthalpy (kJ/mol) |
| --- | --- |
| C=C[C@@H]1CC[C@@](N)(C#Cc2onnc2O)[C@@]1(NN)OC | 0 |
| C=C[C@@H]1CC[C@](N)(C#Cc2onnc2O)[C@@]1(NN)OC | 3 |
| C=C[C@@H]1CC[C@@](N)(C#Cc2onnc2O)[C@]1(NN)OC | 5 |
| C=C[C@@H]1CC[C@](N)(C#Cc2onnc2O)[C@]1(NN)OC | 7 |

C7H14O3S (±0.9 kJ/mol)

| isomer | relative enthalpy (kJ/mol) |
| --- | --- |
| CO[C@@H]1CCC[C@H]1S(C)(=O)=O | 0 |
| CO[C@@H]1CCC[C@@H]1S(C)(=O)=O | 10 |

C13H24ClN5O2SSi (±1.4 kJ/mol)

| isomer | relative enthalpy (kJ/mol) |
| --- | --- |
| C[Si](C)(C)n1nnc(S(=O)(=O)[C@@]23CCCC[C@@]2(Cl)NCCC3)n1 | 0 |
| C[Si](C)(C)n1nnc(S(=O)(=O)[C@@]23CCCC[C@]2(Cl)NCCC3)n1 | 12 |